# Conformers of C[Si](C)(C)Oc1ccccc1[N+](=O)[O-], computed (isolated molecules, atoms numbered as in the SMILES, hydrogens last, from a machine-learned potential, ±0.4 kJ/mol)

{"conformer": "1", "shape": "C1-Si2-O5-C6 101°; Si2-O5-C6-C7 -81°; C10-C11-N12-O13 -37°", "relative_energy_kj_per_mol": 0.0}
{"conformer": "2", "shape": "C1-Si2-O5-C6 167°; Si2-O5-C6-C7 96°; C10-C11-N12-O13 -33°", "relative_energy_kj_per_mol": 2.9}
{"conformer": "3", "shape": "C1-Si2-O5-C6 94°; Si2-O5-C6-C7 -106°; C10-C11-N12-O13 29°", "relative_energy_kj_per_mol": 3.1}
{"conformer": "4", "shape": "C1-Si2-O5-C6 161°; Si2-O5-C6-C7 34°; C10-C11-N12-O13 136°", "relative_energy_kj_per_mol": 9.1}